**Deprotonation enthalpies (computed, isolated molecules, 298.15 K, ±2 kJ/mol)**

**Cc1ccc(S)cc1**

ion formed	atom	deprotonation enthalpy (kJ/mol)
Cc1ccc([S-])cc1	S	1426.3

**C=CCNC=Cc1ccc(C#N)cc1**

ion formed	atom	deprotonation enthalpy (kJ/mol)
C=CC[N-]C=Cc1ccc(C#N)cc1	N	1429.9

**C#Cc1cccc(NCC2CC2)c1**

ion formed	atom	deprotonation enthalpy (kJ/mol)
C#Cc1cccc([N-]CC2CC2)c1	N	1497.5
[C-]#Cc1cccc(NCC2CC2)c1	C	1560.4

**O=C(O)C1=NNCC1**

ion formed	atom	deprotonation enthalpy (kJ/mol)
O=C([O-])C1=NNCC1	O	1434.1
O=C(O)C1=N[N-]CC1	N	1446.8